# Conformers of FC[N@]1C[C@@H]1c1ccncc1, computed (gas phase, atoms numbered as in the SMILES, hydrogens last, ±0.1 kcal/mol)

conformer: shape | ΔE (kcal/mol)
1: F1-C2-N3-C4 23°; C4-C5-C6-C7 -150° | 0.00
2: F1-C2-N3-C4 -94°; C4-C5-C6-C7 -155° | 1.77